## Calculated tautomers (isolated molecules, 298.15 K, ±0.011 to 0.02 eV)

tautomer A: tautomer B, ΔH (A to B) (eV), ΔG (A to B) (eV), B at equilibrium (%)
- NC(=O)CCl: N=C(O)CCl, 0.523, 0.548, <1
- NC(=O)CCl: NC(O)=CCl, 0.995, 1.009, <1
- N#CCNC(=O)NCC(=O)O: N#CCNC(O)=NC=C(O)O, 1.572, 1.580, <1
- N#CCNC(=O)NCC(=O)O: N#CCN=C(O)NCC(=O)O, 0.715, 0.762, <1
- N#CCNC(=O)NCC(=O)O: N#CCN=C(O)NC=C(O)O, 1.639, 1.665, <1
- N#CCNC(=O)NCC(=O)O: N#CCNC(O)=NCC(=O)O, 0.612, 0.655, <1
- CC(=O)NC(F)CCCO: CC(O)=NC(F)CCCO, 0.489, 0.501, <1
- CC(=O)NC(F)CCCO: C=C(O)NC(F)CCCO, 1.103, 1.114, <1
- CC(CCCO)OC(=O)CBr: CC(CCCO)OC(O)=CBr, 1.027, 1.029, <1
- Cc1ccc2ccc(C=O)cc2n1: C=C1C=Cc2ccc(C=O)cc2N1, 0.648, 0.668, <1